Acidities, calculated (gas phase, 298.15 K, ±0.02 eV):

CC(=O)OC1CCCC1[N+](=O)[O-]:

ion formed	atom	deprotonation enthalpy (eV)
CC(=O)OC1CCC[C-]1[N+](=O)[O-]	C	15.050
[CH2-]C(=O)OC1CCCC1[N+](=O)[O-]	C	15.702

Sc1ccc2cc(S)oc2c1:

ion formed	atom	deprotonation enthalpy (eV)
[S-]c1cc2ccc(S)cc2o1	S	14.072
[S-]c1ccc2cc(S)oc2c1	S	14.517